Reaction enthalpies from bond strengths (calculated, gas phase, 298.15 K, bond dissociation enthalpies in kJ/mol, ±2 kJ/mol)

C=C(C)CF + methane (C) → CC=C(C)CF + hydrogen ([H][H]); broken C-H in C=C(C)CF 470, C-H in methane (C) 438; formed C-C in CC=C(C)CF 426, H-H in hydrogen ([H][H]) 435; ΔH 908 - 861 = 47 kJ/mol

CC#CC(C#N)CC(C)(C)C + chlorine (ClCl) → hydrogen chloride (Cl) + CC#CC(C#N)CC(C)(C)CCl; broken H-C in CC#CC(C#N)CC(C)(C)C 425, Cl-Cl in chlorine (ClCl) 242; formed H-Cl in hydrogen chloride (Cl) 431, C-Cl in CC#CC(C#N)CC(C)(C)CCl 358; ΔH 667 - 789 = -122 kJ/mol

CC(C)c1cccc(C(=O)Cc2ccccc2)c1 + water (O) → CC(C)c1cccc(C(=O)O)c1 + toluene (Cc1ccccc1); broken C-C in CC(C)c1cccc(C(=O)Cc2ccccc2)c1 302, O-H in water (O) 496; formed C-O in CC(C)c1cccc(C(=O)O)c1 458, C-H in toluene (Cc1ccccc1) 375; ΔH 798 - 833 = -35 kJ/mol

O=C(CC(O)c1ccc(Cl)cc1)C[N+](=O)[O-] + methane (C) → CC[N+](=O)[O-] + O=CCC(O)c1ccc(Cl)cc1; broken C-C in O=C(CC(O)c1ccc(Cl)cc1)C[N+](=O)[O-] 338, C-H in methane (C) 438; formed C-C in CC[N+](=O)[O-] 381, C-H in O=CCC(O)c1ccc(Cl)cc1 377; ΔH 776 - 758 = 18 kJ/mol

COC(=O)C=CC=O + hydrogen peroxide (OO) → COC(=O)C(O)=CC=O + water (O); broken C-H in COC(=O)C=CC=O 471, O-O in hydrogen peroxide (OO) 210; formed C-O in COC(=O)C(O)=CC=O 493, H-O in water (O) 496; ΔH 681 - 989 = -308 kJ/mol